Calculated proton affinities (gas phase, 298.15 K, from a machine-learned potential, ±2 kJ/mol):

C#Cc1ccc2cc(C(C)=O)oc2c1:

ion formed: atom, proton affinity (kJ/mol)
C#Cc1ccc2cc(C(C)=[OH+])oc2c1: O, 879.5

C#Cc1ccc2cc(C(N)=O)oc2c1:

C#Cc1ccc2cc(C(N)=[OH+])oc2c1: O, 884.3

C#Cc1ccc2cc(C=O)oc2c1:

C#Cc1ccc2cc(C=[OH+])oc2c1: O, 861.3